# Geometry (computed, gas phase, Å, at the energy minimum)

20
C7H11FO
C -0.0126 0.1574 0.9796
H -0.9320 0.6054 -1.4366
H 0.6624 -0.6217 0.6091
H -0.5103 -0.8932 2.7822
F 0.7999 -2.6687 -2.6619
C -0.7758 -1.5220 -1.3800
C 0.4956 1.4942 0.5287
H -0.1178 2.3461 0.8041
H 0.7047 -0.6507 -2.6560
H 1.9680 2.6530 -0.4407
H -1.1642 -2.4565 -0.9973
O -1.3294 -0.0767 0.4848
C 0.2397 -1.5285 -2.2295
C 1.6238 1.6689 -0.1571
H -0.7842 0.8517 2.8580
C -0.1141 0.0767 2.4884
C -1.3981 -0.2410 -0.9228
H 0.8661 0.2149 2.9409
H 2.2400 0.8247 -0.4401
H -2.4617 -0.2340 -1.1537

Structure: C=C[C@@H](C)OC/C=C/F

24
C8H14O2
C 1.1713 1.2426 -1.0579
C 1.5742 -0.1839 -0.8532
C -0.0380 1.6383 -1.4564
H -2.1797 2.0431 -2.9084
C 0.0031 -1.8575 1.0888
H 0.3089 -0.4597 3.4397
O 1.8651 -0.4563 0.5142
H -0.2885 2.6865 -1.5789
C 1.1556 -0.4005 2.7578
H 1.8588 -1.1959 3.0030
H 1.8996 2.0130 -0.8475
H 0.7968 -0.8562 -1.2213
H -2.9686 0.5774 -2.2903
H 0.0107 0.2684 1.0643
O -1.0344 0.7598 -1.7482
C -2.2743 1.3759 -2.0502
H 2.4976 -0.3977 -1.3888
H -1.6659 -2.9358 0.3790
C -1.2028 -1.9718 0.5352
H -1.7498 -1.0943 0.2151
H -2.6498 1.9385 -1.1937
H 0.5589 -2.7417 1.3836
C 0.6942 -0.5479 1.3237
H 1.6572 0.5560 2.8906

Structure: C=C[C@@H](C)OC/C=C\OC